## Proton affinities (calculated, gas phase, 298.15 K, from a machine-learned potential, ±2 kJ/mol)

### NCC1CCCC(F)N1

ion formed: atom; proton affinity (kJ/mol)
- NCC1CCCC(F)[NH2+]1: N; 945

### NS(=O)(=O)CCl

- NS(=O)(=[OH+])CCl: O; 769

### CC(C)n1nnnc1F

- CC(C)n1n[nH+]nc1F: N; 860
- CC(C)n1nn[nH+]c1F: N; 853
- CC(C)n1[nH+]nnc1F: N; 803

### CS(=O)C(O)C(O)C=O

- CS(=[OH+])C(O)C(O)C=O: O; 866

### CCCNS(=O)(=O)CC

- CCCNS(=O)(=[OH+])CC: O; 829

### FC(F)C1CSCS1

- FC(F)C1C[SH+]CS1: S; 803
- FC(F)C1CSC[SH+]1: S; 799

### OC1CN(Br)CCO1

- OC1C[NH+](Br)CCO1: N; 897
- OC1CN(Br)CC[OH+]1: O; 806

### C=COC(=O)CCCl

- C=COC(=[OH+])CCCl: O; 824
- C=C[OH+]C(=O)CCCl: O; 741